# Reaction enthalpies from bond strengths, calculated (isolated molecules, 298.15 K, bond dissociation enthalpies in kcal/mol, machine-learned potential, ±0.5 kcal/mol)

COC(=O)C=[O+][O-] + hydrogen peroxide (OO) → O=C(O)C=[O+][O-] + methyl hydroperoxide (COO): ΔH -6.6 kcal/mol
  broken: C-O in COC(=O)C=[O+][O-] 80.2, O-O in hydrogen peroxide (OO) 50.1
  formed: C-O in O=C(O)C=[O+][O-] 92.8, O-O in methyl hydroperoxide (COO) 44.1

COC(C)C[N+](=O)[O-] + hydrogen ([H][H]) → methane (C) + COCC[N+](=O)[O-]: ΔH -9.1 kcal/mol
  broken: C-C in COC(C)C[N+](=O)[O-] 85.3, H-H in hydrogen ([H][H]) 104.1
  formed: C-H in methane (C) 104.7, C-H in COCC[N+](=O)[O-] 93.8